Geometry, computed (gas phase, Å, at the energy minimum)

C1C[C@H]2SC[C@H]3CCSCC[C@@]32C1, C11H18S2

Rotational constants (GHz): 1.032, 0.499, 0.432

31
C1C[C@H]2SC[C@H]3CCSCC[C@@]32C1
H 1.525 -1.448 0.139
H 0.552 0.152 3.537
C 0.769 -1.361 -1.835
C 2.375 1.287 0.553
H -2.857 1.637 -0.959
C 1.063 -0.690 -0.498
H -0.604 1.827 0.437
H 1.651 2.094 0.662
C -0.863 1.038 -0.267
H -0.457 1.327 -1.240
C 2.077 0.438 -0.681
C -2.432 -0.510 -1.130
H -3.411 -0.985 -1.111
H -2.841 0.761 0.570
C -2.368 0.832 -0.412
C 0.628 0.422 2.484
C -1.368 -1.352 -0.416
C -0.261 -0.513 1.673
S -0.530 -2.559 -1.476
H 3.005 -0.025 -1.023
H 1.755 1.106 -1.485
C -0.300 -0.339 0.147
H 3.356 1.752 0.456
H 0.033 -1.546 1.878
H 1.635 -1.880 -2.242
S 2.400 0.394 2.124
H -1.822 -1.910 0.404
H 0.421 -0.635 -2.575
H -1.279 -0.395 2.061
H -2.149 -0.377 -2.177
H 0.296 1.458 2.400

C1C[C@H]2SC[C@@H]3CCSCC[C@]32C1, C11H18S2

Rotational constants (GHz): 0.960, 0.538, 0.445

31
C1C[C@H]2SC[C@@H]3CCSCC[C@]32C1
H -0.286 1.696 1.524
H 0.919 3.521 0.582
H 1.950 -0.595 0.205
C 0.114 0.213 -1.588
H -2.143 0.594 2.054
H 0.862 0.917 -1.962
C -2.327 0.455 0.986
C 0.835 2.599 0.012
C 0.580 -1.175 -2.042
S -2.106 2.068 0.157
H 2.566 1.929 1.190
C -1.049 -1.796 1.047
H -2.005 -2.299 1.211
C -0.049 0.340 -0.065
H 1.225 0.040 1.672
C -0.128 -2.709 0.222
C 1.334 0.209 0.600
H 2.682 1.536 -0.510
H -1.772 -0.771 -0.615
H -3.348 0.105 0.849
H -0.833 0.468 -2.067
C -1.306 -0.487 0.328
C 1.990 1.599 0.328
H 0.574 -1.211 -3.132
S -0.382 -2.647 -1.574
H 1.609 -1.353 -1.730
H 0.920 -2.481 0.410
H -0.598 -1.635 2.030
H -0.281 -3.753 0.493
H 0.804 2.860 -1.045
C -0.353 1.764 0.430